Conformers (calculated, isolated molecules, atoms numbered as in the SMILES, hydrogens last, machine-learned potential, ±0.4 kJ/mol)

O=C(O)[C@@H]1CCC[C@@H](C(=O)O)O1

| conformer | shape | relative energy (kJ/mol) |
| --- | --- | --- |
| 1 | O1-C2-O3-H13 1°; O1-C2-C4-C5 124°; C7-C8-C9-O10 -52°; C8-C9-O11-H22 0°; C2 on C4 axial; C9 on C8 equatorial; hydrogen bond O11-H···O12 1.90 Å | 0.00 |
| 2 | O1-C2-O3-H13 180°; O1-C2-C4-C5 -52°; C7-C8-C9-O10 -31°; C8-C9-O11-H22 177°; C2 on C4 equatorial; C9 on C8 axial; hydrogen bond O3-H···O12 1.90 Å | 2.01 |
| 3 | O1-C2-O3-H13 178°; O1-C2-C4-C5 -28°; C7-C8-C9-O10 -12°; C8-C9-O11-H22 178°; C2 on C4 axial; C9 on C8 equatorial; hydrogen bond O3-H···O12 2.03 Å | 7.51 |
| 4 | O1-C2-O3-H13 0°; O1-C2-C4-C5 118°; C7-C8-C9-O10 109°; C8-C9-O11-H22 178°; C2 on C4 axial; C9 on C8 equatorial | 7.86 |
| 5 | O1-C2-O3-H13 -1°; O1-C2-C4-C5 -58°; C7-C8-C9-O10 120°; C8-C9-O11-H22 -179°; C2 on C4 equatorial; C9 on C8 axial | 8.66 |

O=C(O)[C@@H]1CCC[C@H](C(=O)O)O1

| conformer | shape | relative energy (kJ/mol) |
| --- | --- | --- |
| 1 | O1-C2-O3-H13 0°; O1-C2-C4-C5 115°; C7-C8-C9-O10 58°; C8-C9-O11-H22 0°; C2 on C4 equatorial; C9 on C8 equatorial; hydrogen bond O11-H···O12 1.90 Å | 0.00 |
| 2 | O1-C2-O3-H13 -180°; O1-C2-C4-C5 -58°; C7-C8-C9-O10 63°; C8-C9-O11-H22 179°; C2 on C4 equatorial; C9 on C8 equatorial; hydrogen bond O3-H···O12 1.89 Å | 1.92 |
| 3 | O1-C2-O3-H13 -180°; O1-C2-C4-C5 -42°; C7-C8-C9-O10 74°; C8-C9-O11-H22 -3°; C2 on C4 equatorial; C9 on C8 equatorial; hydrogen bond O3-H···O12 1.97 Å; hydrogen bond O11-H···O12 1.99 Å | 9.13 |
| 4 | O1-C2-O3-H13 1°; O1-C2-C4-C5 -16°; C7-C8-C9-O10 81°; C8-C9-O11-H22 177°; C2 on C4 equatorial; C9 on C8 equatorial | 13.35 |
| 5 | O1-C2-O3-H13 -1°; O1-C2-C4-C5 105°; C7-C8-C9-O10 13°; C8-C9-O11-H22 -179°; C2 on C4 equatorial; C9 on C8 equatorial | 13.69 |

CC(C)c1ccc2nc(F)[nH]c2c1

| conformer | shape | relative energy (kJ/mol) |
| --- | --- | --- |
| 1 | C1-C2-C4-C5 62° | 0.00 |
| 2 | C1-C2-C4-C5 118° | 0.42 |

CP(C)/C=C\C(=O)OCF

| conformer | shape | relative energy (kJ/mol) |
| --- | --- | --- |
| 1 | C1-P2-C4-C5 -174°; C4-C5-C6-O7 5°; C5-C6-O8-C9 -178°; C6-O8-C9-F10 84° | 0.00 |
| 2 | C1-P2-C4-C5 71°; C4-C5-C6-O7 -174°; C5-C6-O8-C9 -177°; C6-O8-C9-F10 86° | 6.18 |
| 3 | C1-P2-C4-C5 174°; C4-C5-C6-O7 -6°; C5-C6-O8-C9 -179°; C6-O8-C9-F10 -180° | 6.87 |
| 4 | C1-P2-C4-C5 71°; C4-C5-C6-O7 -3°; C5-C6-O8-C9 180°; C6-O8-C9-F10 -174° | 6.93 |